## Calculated conformers (gas phase, atoms numbered as in the SMILES, hydrogens last, ±0.1 kcal/mol)

### COc1ccc([C@H]2N[C@H]2CC(C)=O)cc1

| conformer | shape | energy above the lowest (kcal/mol) |
| --- | --- | --- |
| 1 | C1-O2-C3-C4 179°; C5-C6-C7-N8 -167°; N8-C9-C10-C11 142°; C9-C10-C11-C12 -148° | 0.00 |
| 2 | C1-O2-C3-C4 178°; C5-C6-C7-N8 15°; N8-C9-C10-C11 146°; C9-C10-C11-C12 -157° | 0.03 |
| 3 | C1-O2-C3-C4 1°; C5-C6-C7-N8 18°; N8-C9-C10-C11 150°; C9-C10-C11-C12 -164° | 0.03 |
| 4 | C1-O2-C3-C4 -1°; C5-C6-C7-N8 7°; N8-C9-C10-C11 -87°; C9-C10-C11-C12 168° | 0.80 |
| 5 | C1-O2-C3-C4 -178°; C5-C6-C7-N8 -152°; N8-C9-C10-C11 156°; C9-C10-C11-C12 -168° | 2.46 |

### C=CCC(=O)/C=C\[C@H](O)C=C

| conformer | shape | energy above the lowest (kcal/mol) |
| --- | --- | --- |
| 1 | C1-C2-C3-C4 -115°; C2-C3-C4-O5 -114°; C3-C4-C6-C7 -162°; C6-C7-C8-O9 -71°; C7-C8-O9-H20 71°; hydrogen bond O9-H···O5 1.96 Å | 0.00 |
| 2 | C1-C2-C3-C4 -126°; C2-C3-C4-O5 -6°; C3-C4-C6-C7 -160°; C6-C7-C8-O9 -75°; C7-C8-O9-H20 70°; hydrogen bond O9-H···O5 2.00 Å | 0.26 |
| 3 | C1-C2-C3-C4 128°; C2-C3-C4-O5 6°; C3-C4-C6-C7 170°; C6-C7-C8-O9 47°; C7-C8-O9-H20 -57°; hydrogen bond O9-H···O5 1.77 Å | 0.71 |
| 4 | C1-C2-C3-C4 -126°; C2-C3-C4-O5 -3°; C3-C4-C6-C7 -178°; C6-C7-C8-O9 36°; C7-C8-O9-H20 -55°; hydrogen bond O9-H···O5 1.76 Å | 0.80 |
| 5 | C1-C2-C3-C4 -116°; C2-C3-C4-O5 -106°; C3-C4-C6-C7 172°; C6-C7-C8-O9 -151°; C7-C8-O9-H20 -175° | 0.82 |

### C#C/C=N\Cc1ccco1

| conformer | shape | energy above the lowest (kcal/mol) |
| --- | --- | --- |
| 1 | C3-N4-C5-C6 -108°; N4-C5-C6-C7 -110° | 0.00 |
| 2 | C3-N4-C5-C6 180°; N4-C5-C6-C7 -1° | 0.14 |
| 3 | C3-N4-C5-C6 -129°; N4-C5-C6-C7 2° | 0.19 |
| 4 | C3-N4-C5-C6 103°; N4-C5-C6-C7 -102° | 0.33 |
| 5 | C3-N4-C5-C6 -109°; N4-C5-C6-C7 102° | 0.34 |

17
C#C/C=N\Cc1ccco1 conformer 1, 0.00 kcal/mol
C -2.458 0.076 2.566
C -2.145 -0.667 1.668
C -1.834 -1.564 0.586
N -0.687 -1.761 0.063
C 0.448 -1.007 0.585
C 0.877 0.020 -0.399
C 1.971 0.156 -1.189
C 1.792 1.377 -1.918
C 0.602 1.880 -1.513
O 0.028 1.069 -0.585
H -2.723 0.736 3.355
H -2.670 -2.124 0.180
H 0.228 -0.530 1.544
H 1.271 -1.706 0.719
H 2.797 -0.530 -1.248
H 2.456 1.813 -2.642
H 0.047 2.762 -1.773

17
C#C/C=N\Cc1ccco1 conformer 2, 0.14 kcal/mol
C 0.180 4.041 -0.451
C 0.580 3.168 0.281
C 1.044 2.117 1.143
N 0.787 0.876 0.994
C -0.042 0.506 -0.143
C -0.232 -0.968 -0.165
C 0.203 -1.981 0.621
C -0.339 -3.183 0.055
C -1.057 -2.801 -1.026
O -1.005 -1.447 -1.179
H -0.171 4.811 -1.093
H 1.661 2.409 1.986
H 0.423 0.838 -1.077
H -1.013 1.008 -0.085
H 0.827 -1.874 1.489
H -0.210 -4.190 0.408
H -1.636 -3.332 -1.757

17
C#C/C=N\Cc1ccco1 conformer 3, 0.19 kcal/mol
C 2.226 2.979 0.998
C 1.306 2.320 1.418
C 0.187 1.589 1.953
N -0.159 0.399 1.655
C 0.636 -0.333 0.688
C -0.260 -0.895 -0.360
C -1.595 -0.831 -0.583
C -1.834 -1.590 -1.777
C -0.628 -2.051 -2.179
O 0.351 -1.635 -1.325
H 3.036 3.555 0.622
H -0.417 2.116 2.684
H 1.421 0.271 0.223
H 1.120 -1.156 1.220
H -2.311 -0.318 0.033
H -2.776 -1.766 -2.263
H -0.303 -2.654 -3.006

17
C#C/C=N\Cc1ccco1 conformer 4, 0.33 kcal/mol
C -3.011 -1.401 0.852
C -2.424 -1.197 -0.183
C -1.732 -1.002 -1.431
N -0.923 -0.056 -1.710
C -0.649 0.939 -0.675
C 0.681 0.693 -0.061
C 1.059 0.124 1.112
C 2.491 0.138 1.123
C 2.865 0.714 -0.045
O 1.776 1.060 -0.781
H -3.528 -1.577 1.763
H -1.919 -1.745 -2.199
H -1.399 0.937 0.119
H -0.648 1.914 -1.160
H 0.396 -0.259 1.867
H 3.146 -0.226 1.893
H 3.818 0.943 -0.483

### CC(C)(C)/C=C/C=C/C=C\B(O)O

| conformer | shape | energy above the lowest (kcal/mol) |
| --- | --- | --- |
| 1 | C1-C2-C5-C6 -121°; C5-C6-C7-C8 180°; C7-C8-C9-C10 180°; C9-C10-B11-O12 1°; C10-B11-O12-H29 -180° | 0.00 |
| 2 | C1-C2-C5-C6 -122°; C5-C6-C7-C8 -180°; C7-C8-C9-C10 -175°; C9-C10-B11-O12 34°; C10-B11-O12-H29 5° | 1.09 |

### CC(C)(C)/C=C/C=C\C=C/B(O)O

| conformer | shape | energy above the lowest (kcal/mol) |
| --- | --- | --- |
| 1 | C1-C2-C5-C6 122°; C5-C6-C7-C8 -180°; C7-C8-C9-C10 -179°; C9-C10-B11-O12 177°; C10-B11-O12-H29 0° | 0.00 |
| 2 | C1-C2-C5-C6 121°; C5-C6-C7-C8 -180°; C7-C8-C9-C10 170°; C9-C10-B11-O12 -32°; C10-B11-O12-H29 -3° | 0.70 |
| 3 | C1-C2-C5-C6 -122°; C5-C6-C7-C8 179°; C7-C8-C9-C10 -178°; C9-C10-B11-O12 180°; C10-B11-O12-H29 -180° | 2.77 |

### CC(C)(C)[C@H]1C(=O)NC(=O)[C@@H]1C1CCC1

| conformer | shape | energy above the lowest (kcal/mol) |
| --- | --- | --- |
| 1 | C1-C2-C5-C6 64°; C9-C11-C12-C13 67° | 0.00 |
| 2 | C1-C2-C5-C6 -175°; C9-C11-C12-C13 58° | 0.15 |
| 3 | C1-C2-C5-C6 -178°; C9-C11-C12-C13 -67° | 0.17 |
| 4 | C1-C2-C5-C6 65°; C9-C11-C12-C13 -50° | 1.35 |